Calculated geometry and vibrations (isolated molecules, Å, at the energy minimum)

CC(=O)Nc1cc(-c2ccccc2)cc(F)n1, C13H11FN2O:

Vibrational wavenumbers, cm⁻¹: 20, 41, 55, 70, 74, 103, 162, 227, 250, 267, 268, 302, 332, 381, 411, 469, 542, 563, 569, 574, 625, 641, 645, 659, 675, 708, 736, 754, 778, 860, 868, 895, 913, 938, 955, 992, 1007, 1009, 1015, 1019, 1051, 1059, 1079, 1090, 1104, 1175, 1204, 1222, 1241, 1258, 1294, 1318, 1359, 1394, 1406, 1455, 1456, 1481, 1488, 1498, 1536, 1572, 1610, 1635, 1652, 1667, 1764, 3058, 3135, 3164, 3181, 3186, 3194, 3201, 3211, 3228, 3261, 3628
Zero-point energy: 567.5 kJ/mol
Entropy at 298.15 K (vibrations below 60 cm^-1 counted as 60): 511.8 J/(mol K)
Rotational constants (GHz): 0.664, 0.290, 0.206

28
CC(=O)Nc1cc(-c2ccccc2)cc(F)n1 C13H11FN2O
C 2.6441 0.6989 -4.2232
C 1.8342 0.3554 -2.9977
O 1.5220 -0.7862 -2.7259
N 1.5120 1.4379 -2.2174
C 0.8226 1.4606 -1.0047
C 0.2691 0.3371 -0.4034
C -0.4053 0.5044 0.8089
C -1.0080 -0.6576 1.4949
C -2.1957 -0.5216 2.2175
C -2.7588 -1.6151 2.8630
C -2.1401 -2.8589 2.7986
C -0.9576 -3.0039 2.0812
C -0.3965 -1.9120 1.4314
C -0.4946 1.7823 1.3559
C 0.1020 2.8087 0.6454
F 0.0404 4.0434 1.1463
N 0.7425 2.6942 -0.4884
H 2.3352 0.0462 -5.0335
H 3.6940 0.5020 -4.0100
H 2.5372 1.7383 -4.5248
H 1.8202 2.3487 -2.5138
H 0.3489 -0.6214 -0.8852
H -2.6938 0.4378 2.2541
H -3.6831 -1.4970 3.4106
H -2.5768 -3.7092 3.3025
H -0.4687 -3.9662 2.0303
H 0.5307 -2.0281 0.8874
H -0.9759 1.9814 2.3001

C=C(C)C=C=CCC#N, C8H9N:

Vibrational wavenumbers, cm⁻¹: 30, 58, 102, 141, 179, 203, 260, 350, 364, 396, 482, 488, 564, 605, 699, 789, 831, 895, 911, 919, 941, 985, 1038, 1043, 1068, 1138, 1226, 1286, 1320, 1339, 1412, 1432, 1466, 1472, 1486, 1501, 1681, 2013, 2298, 3038, 3063, 3100, 3120, 3138, 3149, 3152, 3158, 3241
Zero-point energy: 380.2 kJ/mol
Entropy at 298.15 K (vibrations below 60 cm^-1 counted as 60): 412.4 J/(mol K)
Rotational constants (GHz): 3.603, 0.723, 0.631

18
C=C(C)C=C=CCC#N C8H9N
C -2.8396 0.1740 1.3698
C -1.5766 -0.0323 0.9739
C -0.4052 0.1065 1.8965
C -1.3079 -0.4096 -0.4179
C -0.1019 -0.6176 -0.8970
C 1.1068 -0.7994 -1.3575
C 1.9281 0.3216 -1.9513
C 3.1458 0.5625 -1.1722
N 4.1014 0.7392 -0.5463
H -3.6664 0.0645 0.6816
H -3.0676 0.4549 2.3878
H 0.2901 0.8628 1.5303
H 0.1491 -0.8307 1.9567
H -0.7305 0.3853 2.8954
H -2.1598 -0.5203 -1.0797
H 1.5658 -1.7803 -1.3170
H 2.2238 0.0794 -2.9725
H 1.3447 1.2395 -1.9805

COC(=O)Sc1cc[nH]n1, C5H6N2O2S:

Vibrational wavenumbers, cm⁻¹: 21, 62, 81, 131, 161, 236, 302, 306, 362, 510, 534, 543, 661, 685, 705, 768, 832, 872, 942, 969, 1006, 1067, 1096, 1184, 1194, 1207, 1224, 1264, 1373, 1430, 1474, 1491, 1497, 1508, 1549, 1784, 3067, 3151, 3184, 3268, 3289, 3681
Zero-point energy: 303.1 kJ/mol
Entropy at 298.15 K (vibrations below 60 cm^-1 counted as 60): 414.5 J/(mol K)
Rotational constants (GHz): 3.272, 0.633, 0.593

16
COC(=O)Sc1cc[nH]n1 C5H6N2O2S
C 1.7801 -2.9845 -1.0676
O 0.4595 -2.5821 -0.6767
C 0.3469 -1.2768 -0.4004
O 1.2342 -0.4742 -0.4593
S -1.3390 -0.9718 0.0711
C -1.2300 0.7511 0.3481
C -0.7054 1.4200 1.4729
C -0.8979 2.7510 1.1961
N -1.5056 2.8036 -0.0125
N -1.7204 1.5989 -0.5541
H 1.7156 -4.0526 -1.2367
H 2.4900 -2.7606 -0.2763
H 2.0765 -2.4668 -1.9758
H -0.2476 0.9838 2.3409
H -0.6579 3.6422 1.7474
H -1.7991 3.6190 -0.5172

C=C(C)/C=C(\O)Cc1ccccc1, C12H14O:

Vibrational wavenumbers, cm⁻¹: 31, 39, 61, 88, 131, 171, 194, 238, 333, 337, 384, 403, 411, 469, 495, 538, 604, 618, 629, 633, 711, 735, 769, 814, 846, 860, 896, 910, 921, 938, 947, 987, 1005, 1018, 1020, 1030, 1050, 1070, 1100, 1155, 1172, 1199, 1202, 1233, 1264, 1330, 1334, 1362, 1376, 1409, 1421, 1450, 1482, 1487, 1488, 1501, 1536, 1634, 1656, 1671, 1713, 3034, 3036, 3076, 3098, 3130, 3140, 3172, 3173, 3186, 3189, 3196, 3207, 3229, 3729
Zero-point energy: 598.7 kJ/mol
Entropy at 298.15 K (vibrations below 60 cm^-1 counted as 60): 466.5 J/(mol K)
Rotational constants (GHz): 1.397, 0.439, 0.391

27
C=C(C)/C=C(\O)Cc1ccccc1 C12H14O
C -1.6064 -1.9684 2.6156
C -1.4114 -0.7605 2.0627
C -1.9470 0.4866 2.7066
C -0.6703 -0.5531 0.8114
C -0.8013 -1.3072 -0.2916
O -1.6239 -2.3861 -0.3879
C -0.1004 -1.0739 -1.5983
C 0.8383 0.0974 -1.6016
C 0.3929 1.3632 -1.9781
C 1.2506 2.4573 -1.9465
C 2.5694 2.2966 -1.5361
C 3.0247 1.0370 -1.1613
C 2.1630 -0.0537 -1.1950
H -2.1802 -2.0748 3.5256
H -1.1521 -2.8618 2.2077
H -2.6308 1.0039 2.0330
H -2.4661 0.2638 3.6361
H -1.1293 1.1762 2.9217
H -0.0395 0.3221 0.7403
H -2.1095 -2.4634 0.4429
H -0.8685 -0.9493 -2.3650
H 0.4364 -1.9915 -1.8504
H -0.6346 1.4908 -2.2941
H 0.8903 3.4324 -2.2434
H 3.2380 3.1454 -1.5111
H 4.0494 0.9034 -0.8443
H 2.5182 -1.0323 -0.8988